**Effects of one substituent (calculated, isolated molecules, 298.15 K, from a machine-learned potential, ±0.5 kcal/mol)**

**Addition of water to the C≡N bond with O**

{"substituent": "nitro", "molecule": "C=CC(OC#N)[N+](=O)[O-]", "product": "C=CC(OC(N)=O)[N+](=O)[O-]", "reaction_enthalpy_kcal_per_mol": -46.7}
{"substituent": "methylsulfonyl", "molecule": "C=CC(OC#N)S(C)(=O)=O", "product": "C=CC(OC(N)=O)S(C)(=O)=O", "reaction_enthalpy_kcal_per_mol": -44.7}
{"substituent": "trifluoromethyl", "molecule": "C=CC(OC#N)C(F)(F)F", "product": "C=CC(OC(N)=O)C(F)(F)F", "reaction_enthalpy_kcal_per_mol": -44.5}
{"substituent": "methoxycarbonyl", "molecule": "C=CC(OC#N)C(=O)OC", "product": "C=CC(OC(N)=O)C(=O)OC", "reaction_enthalpy_kcal_per_mol": -43.5}
{"substituent": "formyl", "molecule": "C=CC(C=O)OC#N", "product": "C=CC(C=O)OC(N)=O", "reaction_enthalpy_kcal_per_mol": -43.1}
{"substituent": "chloro", "molecule": "C=CC(Cl)OC#N", "product": "C=CC(Cl)OC(N)=O", "reaction_enthalpy_kcal_per_mol": -43.0}
{"substituent": "trifluoromethoxy", "molecule": "C=CC(OC#N)OC(F)(F)F", "product": "C=CC(OC(N)=O)OC(F)(F)F", "reaction_enthalpy_kcal_per_mol": -42.8}
{"substituent": "fluoro", "molecule": "C=CC(F)OC#N", "product": "C=CC(F)OC(N)=O", "reaction_enthalpy_kcal_per_mol": -42.7}
{"substituent": "acetyl", "molecule": "C=CC(OC#N)C(C)=O", "product": "C=CC(OC(N)=O)C(C)=O", "reaction_enthalpy_kcal_per_mol": -42.5}
{"substituent": "difluoromethyl", "molecule": "C=CC(OC#N)C(F)F", "product": "C=CC(OC(N)=O)C(F)F", "reaction_enthalpy_kcal_per_mol": -42.4}
{"substituent": "2-hydroxyethyl", "molecule": "C=CC(CCO)OC#N", "product": "C=CC(CCO)OC(N)=O", "reaction_enthalpy_kcal_per_mol": -42.1}
{"substituent": "silyl", "molecule": "C=CC([SiH3])OC#N", "product": "C=CC([SiH3])OC(N)=O", "reaction_enthalpy_kcal_per_mol": -41.5}
{"substituent": "ethynyl", "molecule": "C#CC(C=C)OC#N", "product": "C#CC(C=C)OC(N)=O", "reaction_enthalpy_kcal_per_mol": -41.3}
{"substituent": "4-(trifluoromethyl)phenyl", "molecule": "C=CC(OC#N)c1ccc(C(F)(F)F)cc1", "product": "C=CC(OC(N)=O)c1ccc(C(F)(F)F)cc1", "reaction_enthalpy_kcal_per_mol": -41.3}
{"substituent": "dimethylphosphino", "molecule": "C=CC(OC#N)P(C)C", "product": "C=CC(OC(N)=O)P(C)C", "reaction_enthalpy_kcal_per_mol": -41.1}
{"substituent": "4-chlorophenyl", "molecule": "C=CC(OC#N)c1ccc(Cl)cc1", "product": "C=CC(OC(N)=O)c1ccc(Cl)cc1", "reaction_enthalpy_kcal_per_mol": -40.8}
{"substituent": "phenoxy", "molecule": "C=CC(OC#N)Oc1ccccc1", "product": "C=CC(OC(N)=O)Oc1ccccc1", "reaction_enthalpy_kcal_per_mol": -40.8}
{"substituent": "dihydroxyboryl", "molecule": "C=CC(OC#N)B(O)O", "product": "C=CC(OC(N)=O)B(O)O", "reaction_enthalpy_kcal_per_mol": -40.7}
{"substituent": "4-fluorophenyl", "molecule": "C=CC(OC#N)c1ccc(F)cc1", "product": "C=CC(OC(N)=O)c1ccc(F)cc1", "reaction_enthalpy_kcal_per_mol": -40.6}
{"substituent": "propargyl", "molecule": "C#CCC(C=C)OC#N", "product": "C#CCC(C=C)OC(N)=O", "reaction_enthalpy_kcal_per_mol": -40.3}
{"substituent": "methoxymethyl", "molecule": "C=CC(COC)OC#N", "product": "C=CC(COC)OC(N)=O", "reaction_enthalpy_kcal_per_mol": -40.3}
{"substituent": "carboxymethyl", "molecule": "C=CC(CC(=O)O)OC#N", "product": "C=CC(CC(=O)O)OC(N)=O", "reaction_enthalpy_kcal_per_mol": -40.3}
{"substituent": "phenyl", "molecule": "C=CC(OC#N)c1ccccc1", "product": "C=CC(OC(N)=O)c1ccccc1", "reaction_enthalpy_kcal_per_mol": -40.2}
{"substituent": "hydroxymethyl", "molecule": "C=CC(CO)OC#N", "product": "C=CC(CO)OC(N)=O", "reaction_enthalpy_kcal_per_mol": -40.1}
{"substituent": "4-methylphenyl", "molecule": "C=CC(OC#N)c1ccc(C)cc1", "product": "C=CC(OC(N)=O)c1ccc(C)cc1", "reaction_enthalpy_kcal_per_mol": -39.9}
{"substituent": "benzyl", "molecule": "C=CC(Cc1ccccc1)OC#N", "product": "C=CC(Cc1ccccc1)OC(N)=O", "reaction_enthalpy_kcal_per_mol": -39.9}
{"substituent": "trimethylsilyl", "molecule": "C=CC(OC#N)[Si](C)(C)C", "product": "C=CC(OC(N)=O)[Si](C)(C)C", "reaction_enthalpy_kcal_per_mol": -39.8}
{"substituent": "2-oxopropyl", "molecule": "C=CC(CC(C)=O)OC#N", "product": "C=CC(CC(C)=O)OC(N)=O", "reaction_enthalpy_kcal_per_mol": -39.8}
{"substituent": "4-methoxyphenyl", "molecule": "C=CC(OC#N)c1ccc(OC)cc1", "product": "C=CC(OC(N)=O)c1ccc(OC)cc1", "reaction_enthalpy_kcal_per_mol": -39.7}
{"substituent": "2-thienyl", "molecule": "C=CC(OC#N)c1cccs1", "product": "C=CC(OC(N)=O)c1cccs1", "reaction_enthalpy_kcal_per_mol": -39.6}
{"substituent": "cyclopropyl", "molecule": "C=CC(OC#N)C1CC1", "product": "C=CC(OC(N)=O)C1CC1", "reaction_enthalpy_kcal_per_mol": -39.5}
{"substituent": "4-aminophenyl", "molecule": "C=CC(OC#N)c1ccc(N)cc1", "product": "C=CC(OC(N)=O)c1ccc(N)cc1", "reaction_enthalpy_kcal_per_mol": -39.4}
{"substituent": "acetamido", "molecule": "C=CC(NC(C)=O)OC#N", "product": "C=CC(NC(C)=O)OC(N)=O", "reaction_enthalpy_kcal_per_mol": -39.4}
{"substituent": "ethyl", "molecule": "C=CC(CC)OC#N", "product": "C=CC(CC)OC(N)=O", "reaction_enthalpy_kcal_per_mol": -39.2}
{"substituent": "tert-butyl", "molecule": "C=CC(OC#N)C(C)(C)C", "product": "C=CC(OC(N)=O)C(C)(C)C", "reaction_enthalpy_kcal_per_mol": -39.1}
{"substituent": "methyl", "molecule": "C=CC(C)OC#N", "product": "C=CC(C)OC(N)=O", "reaction_enthalpy_kcal_per_mol": -39.1}
{"substituent": "cyclobutyl", "molecule": "C=CC(OC#N)C1CCC1", "product": "C=CC(OC(N)=O)C1CCC1", "reaction_enthalpy_kcal_per_mol": -39.0}
{"substituent": "dimethylamino", "molecule": "C=CC(OC#N)N(C)C", "product": "C=CC(OC(N)=O)N(C)C", "reaction_enthalpy_kcal_per_mol": -38.9}
{"substituent": "isopropyl", "molecule": "C=CC(OC#N)C(C)C", "product": "C=CC(OC(N)=O)C(C)C", "reaction_enthalpy_kcal_per_mol": -38.8}
{"substituent": "amino", "molecule": "C=CC(N)OC#N", "product": "C=CC(N)OC(N)=O", "reaction_enthalpy_kcal_per_mol": -37.3}

**Bond dissociation enthalpy**

{"substituent": "dimethylamino", "molecule": "C#CCNC(=O)OCN(C)C", "product": "C#CC[NH] + CN(C)CO[C]=O", "bond_dissociation_enthalpy_kcal_per_mol": 99.6}
{"substituent": "amino", "molecule": "C#CCNC(=O)OCN", "product": "C#CC[NH] + NCO[C]=O", "bond_dissociation_enthalpy_kcal_per_mol": 99.9}
{"substituent": "methoxy", "molecule": "C#CCNC(=O)OCOC", "product": "C#CC[NH] + COCO[C]=O", "bond_dissociation_enthalpy_kcal_per_mol": 100.7}
{"substituent": "tert-butyl", "molecule": "C#CCNC(=O)OCC(C)(C)C", "product": "C#CC[NH] + CC(C)(C)CO[C]=O", "bond_dissociation_enthalpy_kcal_per_mol": 100.8}
{"substituent": "aminomethyl", "molecule": "C#CCNC(=O)OCCN", "product": "C#CC[NH] + NCCO[C]=O", "bond_dissociation_enthalpy_kcal_per_mol": 100.8}
{"substituent": "ethyl", "molecule": "C#CCNC(=O)OCCC", "product": "C#CC[NH] + CCCO[C]=O", "bond_dissociation_enthalpy_kcal_per_mol": 100.8}
{"substituent": "methyl", "molecule": "C#CCNC(=O)OCC", "product": "C#CC[NH] + CCO[C]=O", "bond_dissociation_enthalpy_kcal_per_mol": 100.9}
{"substituent": "isopropyl", "molecule": "C#CCNC(=O)OCC(C)C", "product": "C#CC[NH] + CC(C)CO[C]=O", "bond_dissociation_enthalpy_kcal_per_mol": 101.0}
{"substituent": "cyclopropyl", "molecule": "C#CCNC(=O)OCC1CC1", "product": "C#CC[NH] + O=[C]OCC1CC1", "bond_dissociation_enthalpy_kcal_per_mol": 101.0}
{"substituent": "phenyl", "molecule": "C#CCNC(=O)OCc1ccccc1", "product": "C#CC[NH] + O=[C]OCc1ccccc1", "bond_dissociation_enthalpy_kcal_per_mol": 101.1}
{"substituent": "H", "molecule": "C#CCNC(=O)OC", "product": "C#CC[NH] + CO[C]=O", "bond_dissociation_enthalpy_kcal_per_mol": 101.2}
{"substituent": "vinyl", "molecule": "C#CCNC(=O)OCC=C", "product": "C#CC[NH] + C=CCO[C]=O", "bond_dissociation_enthalpy_kcal_per_mol": 101.2}
{"substituent": "benzyl", "molecule": "C#CCNC(=O)OCCc1ccccc1", "product": "C#CC[NH] + O=[C]OCCc1ccccc1", "bond_dissociation_enthalpy_kcal_per_mol": 101.3}
{"substituent": "methylthio", "molecule": "C#CCNC(=O)OCSC", "product": "C#CC[NH] + CSCO[C]=O", "bond_dissociation_enthalpy_kcal_per_mol": 101.4}
{"substituent": "ethynyl", "molecule": "C#CCNC(=O)OCC#C", "product": "C#CC[NH] + C#CCO[C]=O", "bond_dissociation_enthalpy_kcal_per_mol": 101.6}
{"substituent": "hydroxymethyl", "molecule": "C#CCNC(=O)OCCO", "product": "C#CC[NH] + O=[C]OCCO", "bond_dissociation_enthalpy_kcal_per_mol": 102.1}
{"substituent": "acetoxy", "molecule": "C#CCNC(=O)OCOC(C)=O", "product": "C#CC[NH] + CC(=O)OCO[C]=O", "bond_dissociation_enthalpy_kcal_per_mol": 102.1}
{"substituent": "carbamoyl", "molecule": "C#CCNC(=O)OCC(N)=O", "product": "C#CC[NH] + NC(=O)CO[C]=O", "bond_dissociation_enthalpy_kcal_per_mol": 102.3}
{"substituent": "fluoro", "molecule": "C#CCNC(=O)OCF", "product": "C#CC[NH] + O=[C]OCF", "bond_dissociation_enthalpy_kcal_per_mol": 102.3}
{"substituent": "mercapto", "molecule": "C#CCNC(=O)OCS", "product": "C#CC[NH] + O=[C]OCS", "bond_dissociation_enthalpy_kcal_per_mol": 102.4}
{"substituent": "acetamido", "molecule": "C#CCNC(=O)OCNC(C)=O", "product": "C#CC[NH] + CC(=O)NCO[C]=O", "bond_dissociation_enthalpy_kcal_per_mol": 102.5}
{"substituent": "chloro", "molecule": "C#CCNC(=O)OCCl", "product": "C#CC[NH] + O=[C]OCCl", "bond_dissociation_enthalpy_kcal_per_mol": 102.7}
{"substituent": "acetyl", "molecule": "C#CCNC(=O)OCC(C)=O", "product": "C#CC[NH] + CC(=O)CO[C]=O", "bond_dissociation_enthalpy_kcal_per_mol": 103.0}
{"substituent": "hydroxy", "molecule": "C#CCNC(=O)OCO", "product": "C#CC[NH] + O=[C]OCO", "bond_dissociation_enthalpy_kcal_per_mol": 103.0}
{"substituent": "bromo", "molecule": "C#CCNC(=O)OCBr", "product": "C#CC[NH] + O=[C]OCBr", "bond_dissociation_enthalpy_kcal_per_mol": 103.0}
{"substituent": "methoxycarbonyl", "molecule": "C#CCNC(=O)OCC(=O)OC", "product": "C#CC[NH] + COC(=O)CO[C]=O", "bond_dissociation_enthalpy_kcal_per_mol": 103.0}
{"substituent": "trifluoromethyl", "molecule": "C#CCNC(=O)OCC(F)(F)F", "product": "C#CC[NH] + O=[C]OCC(F)(F)F", "bond_dissociation_enthalpy_kcal_per_mol": 103.1}
{"substituent": "formyl", "molecule": "C#CCNC(=O)OCC=O", "product": "C#CC[NH] + O=[C]OCC=O", "bond_dissociation_enthalpy_kcal_per_mol": 103.1}
{"substituent": "carboxy", "molecule": "C#CCNC(=O)OCC(=O)O", "product": "C#CC[NH] + O=[C]OCC(=O)O", "bond_dissociation_enthalpy_kcal_per_mol": 103.3}
{"substituent": "cyano", "molecule": "C#CCNC(=O)OCC#N", "product": "C#CC[NH] + N#CCO[C]=O", "bond_dissociation_enthalpy_kcal_per_mol": 103.6}
{"substituent": "methylsulfonyl", "molecule": "C#CCNC(=O)OCS(C)(=O)=O", "product": "C#CC[NH] + CS(=O)(=O)CO[C]=O", "bond_dissociation_enthalpy_kcal_per_mol": 103.8}
{"substituent": "nitro", "molecule": "C#CCNC(=O)OC[N+](=O)[O-]", "product": "C#CC[NH] + O=[C]OC[N+](=O)[O-]", "bond_dissociation_enthalpy_kcal_per_mol": 105.8}

**Deprotonation enthalpy**

{"substituent": "trifluoromethoxy", "molecule": "N#CC(C=O)COC(F)(F)F", "product": "N#C[C-](C=O)COC(F)(F)F", "deprotonation_enthalpy_kcal_per_mol": 318.9}
{"substituent": "fluoro", "molecule": "N#CC(C=O)CF", "product": "N#C[C-](C=O)CF", "deprotonation_enthalpy_kcal_per_mol": 323.5}
{"substituent": "formyl", "molecule": "N#CC(C=O)CC=O", "product": "N#C[C-](C=O)CC=O", "deprotonation_enthalpy_kcal_per_mol": 325.3}
{"substituent": "fluoromethyl", "molecule": "N#CC(C=O)CCF", "product": "N#C[C-](C=O)CCF", "deprotonation_enthalpy_kcal_per_mol": 327.6}
{"substituent": "ethyl", "molecule": "CCCC(C#N)C=O", "product": "CCC[C-](C#N)C=O", "deprotonation_enthalpy_kcal_per_mol": 333.0}
{"substituent": "H", "molecule": "CC(C#N)C=O", "product": "C[C-](C#N)C=O", "deprotonation_enthalpy_kcal_per_mol": 334.1}